**Fish of single atoms of H, H14, calculated**

Start (Å):
H 1.93 0.41 -0.08
H 0.95 0.96 -0.01
H 0.09 1.32 0.03
H -0.58 0.88 -0.02
H -1.39 0.15 -0.01
H -2.17 -0.46 -0.18
H -2.89 -1.00 -0.02
H -2.82 0.08 0.03
H -2.88 0.94 -0.01
H -2.21 0.41 -0.08
H -0.57 -0.90 0.04
H 0.24 -1.32 0.03
H 1.10 -1.00 0.01
H 1.95 -0.50 -0.05

Relaxed: 7 H2
Energy released: 15.0 eV, ±2%

Relaxed positions (Å):
H (2.96, 1.89, -0.05); H (3.63, 2.16, -0.20); H (0.51, 3.33, -0.06); H (-0.22, 3.21, -0.07); H (-1.82, 0.80, -0.26); H (-3.16, -1.98, -0.22); H (-3.67, -2.52, -0.22); H (-5.22, 0.26, 0.24); H (-5.54, 0.92, 0.37); H (-2.53, 0.94, -0.06); H (-0.60, -2.91, 0.08); H (0.13, -2.79, 0.10); H (3.31, -2.00, 0.02); H (2.98, -1.33, 0.02)